Isomers (computed, isolated molecules, 298.15 K)

C6H7NO3 (±0.5 kcal/mol):

isomer	relative enthalpy (kcal/mol)
CC(=O)NC#CCC(=O)O	0.0
C#C[C@H](N)C(=O)OCC=O	30.8
CC#C[C@H](CC(=O)O)N=O	55.6
C=C(/C=C/[C@H]1CO1)[N+](=O)[O-]	96.0

C7H11N3O3 (±0.2 kcal/mol):

isomer	relative enthalpy (kcal/mol)
CN(C)[C@H]1C(=O)NC(=O)[C@@H]1C(N)=O	0.0
CN(C)[C@H]1C(=O)NC(=O)[C@H]1C(N)=O	3.9

C9H11FN4O3 (±0.3 kcal/mol):

isomer	relative enthalpy (kcal/mol)
O=C(CF)Nc1nnc(C[C@H]2C[C@@H]2C(=O)O)[nH]1	0.0
O=C(CF)Nc1nnc(C[C@H]2C[C@H]2C(=O)O)[nH]1	1.8

C9H8O2S (±0.2 kcal/mol):

isomer	relative enthalpy (kcal/mol)
O=C(O)c1cccc(/C=C/S)c1	0.0
O=C(O)c1cccc(/C=C\S)c1	0.7